# Geometry (calculated, gas phase, Å, at the energy minimum)

## O/C(=C\[SiH3])COc1ccccc1, C9H12O2Si

24
C9H12O2Si
Si 0.514 -2.215 -3.349
H 1.820 1.037 -0.465
H -1.591 2.672 1.712
C 0.903 1.296 -0.993
C -1.157 1.717 1.973
C -0.855 -0.124 3.501
H -2.103 1.585 3.882
C 0.286 -0.125 1.366
H -1.072 -0.602 4.444
C 0.401 0.122 -1.795
H 1.105 2.129 -1.665
O -0.925 0.166 -2.079
H 2.219 -0.823 -1.996
H -0.198 -1.671 -4.522
O -0.087 1.791 -0.104
H 1.651 -3.030 -3.819
C 1.172 -0.861 -2.270
C -0.001 -0.728 2.591
H -0.413 -3.091 -2.605
C -0.294 1.102 1.068
C -1.434 1.103 3.183
H -1.321 0.862 -1.540
H 0.931 -0.627 0.661
H 0.450 -1.683 2.821

Rotational constants (GHz): 1.722, 0.403, 0.360

## O/C(=C\[SiH3])Cc1ccc(C(F)(F)F)cc1, C10H11F3OSi

26
C10H11F3OSi
C -0.277 -0.950 0.461
H 3.075 1.431 -3.114
F -0.679 2.780 3.702
H 0.965 1.507 -4.244
Si 1.882 0.643 -3.477
C 0.219 -1.966 -0.525
H 0.674 0.605 -1.239
F -2.240 1.424 4.295
H -3.014 0.945 1.148
H -2.219 -0.781 -0.433
C -1.668 2.011 3.232
C -1.565 -0.429 0.354
C 0.889 -1.379 -1.738
C -2.016 0.542 1.239
C -1.171 1.000 2.244
H 0.936 -2.639 -0.051
H 0.768 0.847 3.149
C 1.060 -0.072 -1.992
F -2.587 2.823 2.700
H -0.604 -2.592 -0.877
H 1.558 -0.879 1.566
H 2.322 -0.458 -4.371
C 0.115 0.487 2.367
H 1.724 -2.023 -3.327
C 0.555 -0.483 1.476
O 1.297 -2.393 -2.547

Rotational constants (GHz): 1.126, 0.213, 0.199

## O/C(=C/c1ccc(C(F)(F)F)cc1)CC(F)F, C11H9F5O

26
C11H9F5O
C -2.487 0.686 -0.721
H 3.404 1.084 1.346
C 1.283 0.779 1.415
F 4.889 0.566 -0.613
C 2.740 -0.280 -0.172
F -3.547 -0.248 -2.588
C 1.654 -0.943 -0.729
H -2.986 1.630 -0.948
C -2.300 0.599 0.756
H -3.376 0.715 2.334
C -3.369 -0.418 -1.253
H -0.455 -1.286 -0.628
F 4.752 -1.487 0.010
H 1.801 -1.621 -1.557
C 0.171 0.143 0.850
C 0.379 -0.738 -0.215
F -2.763 -1.627 -1.086
H -1.537 0.658 -1.247
H -4.346 -0.467 -0.778
C 4.124 -0.530 -0.690
H -1.197 0.473 2.509
C -1.157 0.398 1.426
F 4.120 -0.924 -1.967
H 1.141 1.451 2.250
O -3.495 0.814 1.386
C 2.557 0.575 0.910

Rotational constants (GHz): 0.931, 0.193, 0.171

## O/C(=C\c1ccc(C(F)(F)F)cc1)CC(F)F, C11H9F5O

26
C11H9F5O
H 2.561 -0.101 3.437
H -0.192 -1.737 -0.503
H 3.313 1.197 1.390
C 1.037 0.616 0.320
C 3.374 -0.395 2.776
F 4.542 0.028 3.311
C -2.007 -0.950 -1.304
H -0.652 2.518 -0.332
F -5.011 -0.459 -1.331
O 1.761 -1.624 0.520
H 4.089 -0.276 0.796
H 1.302 1.649 0.502
F -4.083 -0.798 -3.239
H -2.388 -1.922 -1.585
F -4.600 1.205 -2.633
C -1.032 1.542 -0.602
F 3.420 -1.768 2.769
C -0.256 0.408 -0.328
C -4.112 0.041 -2.194
C 1.946 -0.289 0.716
C 3.239 0.113 1.363
H 2.408 -2.113 1.036
C -2.762 0.190 -1.564
C -0.767 -0.847 -0.694
H -2.855 2.328 -1.415
C -2.274 1.441 -1.212

Rotational constants (GHz): 1.641, 0.139, 0.134

## O/C(=C\c1ccc(Cl)cc1)CC(F)F, C10H9ClF2O

23
C10H9ClF2O
C -0.425 -1.921 -2.719
H 0.362 1.655 -1.498
C 0.029 -1.713 -1.425
C 0.823 0.869 2.677
H -0.496 1.296 -3.784
H 0.178 -2.561 -0.771
C 0.104 0.654 -1.818
F 0.227 0.834 4.940
C -0.625 -0.829 -3.554
H 1.479 -0.956 0.822
C 0.292 -0.424 -0.945
H 1.656 0.198 2.873
C 0.768 -0.241 0.433
H -1.159 1.179 3.553
O -0.634 1.622 0.991
H -1.020 1.415 0.133
C 0.332 0.704 1.278
C -0.257 0.588 3.693
H -0.628 -2.918 -3.081
Cl -1.196 -1.081 -5.167
H 1.154 1.897 2.828
F -0.604 -0.726 3.654
C -0.359 0.460 -3.115

Rotational constants (GHz): 2.181, 0.196, 0.189

## O/C(=C/c1ccc(Cl)cc1)CCF, C10H10ClFO

23
C10H10ClFO
C -1.659 -1.644 -0.398
C 2.216 1.922 1.098
C -0.359 0.185 -1.247
H 0.551 0.768 -1.256
C 0.549 -1.214 0.636
H -1.779 -2.473 0.287
C 1.223 -0.360 1.418
H 2.058 2.982 1.288
C -2.517 -0.293 -2.177
C -1.366 0.481 -2.158
O 2.201 -0.772 2.283
Cl -3.775 0.070 -3.311
C -0.496 -0.870 -0.340
H 3.124 1.589 1.595
C -2.671 -1.363 -1.305
H 0.855 1.333 2.602
C 1.018 1.113 1.544
F 2.411 1.771 -0.271
H -1.255 1.297 -2.858
H -3.571 -1.959 -1.337
H 0.132 1.422 0.995
H 0.762 -2.273 0.752
H 2.351 -1.712 2.159

Rotational constants (GHz): 1.514, 0.314, 0.271